Bond strengths of COCC(=O)C=CCC(C)=O, calculated (gas phase, 298.15 K, ±0.02 eV)

bond: radicals formed; bond dissociation enthalpy (eV)
- C-C: [CH2]C=CC(=O)COC + acetyl radical, C[C]=O; 2.818
- C-O: methoxy radical, C[O] + [CH2]C(=O)C=CCC(C)=O; 3.390
- C-C: [CH2]OC + CC(=O)CC=C[C]=O; 3.409
- C-H: COCC(=O)C=C[CH]C(C)=O + hydrogen atom, [H]; 3.507
- C-O: methyl radical, [CH3] + CC(=O)CC=CC(=O)C[O]; 3.629
- C-H: CO[CH]C(=O)C=CCC(C)=O + hydrogen atom, [H]; 3.644
- C-C: COCC(=O)C=CC[C]=O + methyl radical, [CH3]; 3.695
- C-C: [CH]=CC(=O)COC + [CH2]C(C)=O; 4.152
- C-C: COC[C]=O + [CH]=CCC(C)=O; 4.175
- C-H: [CH2]C(=O)CC=CC(=O)COC + hydrogen atom, [H]; 4.208
- C-H: [CH2]OCC(=O)C=CCC(C)=O + hydrogen atom, [H]; 4.213
- C-H: COCC(=O)C=[C]CC(C)=O + hydrogen atom, [H]; 4.648
- C-H: COCC(=O)[C]=CCC(C)=O + hydrogen atom, [H]; 4.756